## Bond lengths and angles (calculated, isolated molecules, atoms numbered as in the SMILES, hydrogens last)

### CSCC(=S)OCS(C)(=O)=O

bond: length (Å)
C1-S2: 1.800
S2-C3: 1.814
C3-C4: 1.496
C4=S5: 1.630
C4-O6: 1.343
O6-C7: 1.415
C7-S8: 1.795
S8-C9: 1.762
S8=O10: 1.432
S8=O11: 1.430

angle: value (degrees)
C1-S2-C3: 100.3
S2-C3-C4: 109.7
C3-C4-S5: 124.1
C3-C4-O6: 109.1
S5-C4-O6: 126.7
C4-O6-C7: 119.8
O6-C7-S8: 110.6
C7-S8-C9: 103.6
C7-S8-O10: 104.9
C7-S8-O11: 108.4
C9-S8-O10: 109.5
C9-S8-O11: 108.4
O10-S8-O11: 120.7

### CSCOC(=S)CC#N

bond: length (Å)
C1-S2: 1.804
S2-C3: 1.783
C3-O4: 1.439
O4-C5: 1.331
C5=S6: 1.621
C5-C7: 1.515
C7-C8: 1.464
C8#N9: 1.156

angle: value (degrees)
C1-S2-C3: 98.6
S2-C3-O4: 112.5
C3-O4-C5: 118.7
O4-C5-S6: 127.5
O4-C5-C7: 108.8
S6-C5-C7: 123.7
C5-C7-C8: 110.9
C7-C8-N9: 178.8

### CSCOC(=S)CC(=O)O

bond: length (Å)
C1-S2: 1.803
S2-C3: 1.775
C3-O4: 1.441
O4-C5: 1.328
C5=S6: 1.627
C5-C7: 1.501
C7-C8: 1.510
C8=O9: 1.201
C8-O10: 1.346

angle: value (degrees)
C1-S2-C3: 98.4
S2-C3-O4: 109.0
C3-O4-C5: 117.8
O4-C5-S6: 126.6
O4-C5-C7: 109.3
S6-C5-C7: 124.1
C5-C7-C8: 111.4
C7-C8-O9: 126.3
C7-C8-O10: 110.4
O9-C8-O10: 123.3

### CSCOC(=S)CC(C)(C)C

bond: length (Å)
C1-S2: 1.803
S2-C3: 1.788
C3-O4: 1.431
O4-C5: 1.341
C5=S6: 1.630
C5-C7: 1.500
C7-C8: 1.549
C8-C9: 1.528
C8-C10: 1.527
C8-C11: 1.526

angle: value (degrees)
C1-S2-C3: 98.5
S2-C3-O4: 113.2
C3-O4-C5: 118.6
O4-C5-S6: 125.2
O4-C5-C7: 109.7
S6-C5-C7: 125.0
C5-C7-C8: 114.6
C7-C8-C9: 106.7
C7-C8-C10: 111.0
C7-C8-C11: 111.0
C9-C8-C10: 109.5
C9-C8-C11: 109.1
C10-C8-C11: 109.5

### CSCOC(=S)CC(F)F

bond: length (Å)
C1-S2: 1.803
S2-C3: 1.784
C3-O4: 1.437
O4-C5: 1.332
C5=S6: 1.627
C5-C7: 1.504
C7-C8: 1.512
C8-F9: 1.359
C8-F10: 1.356

angle: value (degrees)
C1-S2-C3: 98.5
S2-C3-O4: 112.8
C3-O4-C5: 118.5
O4-C5-S6: 126.6
O4-C5-C7: 109.9
S6-C5-C7: 123.4
C5-C7-C8: 110.2
C7-C8-F9: 110.2
C7-C8-F10: 109.2
F9-C8-F10: 107.1